Vibrations (calculated, gas phase, harmonic)

COc1ccc(CC(=O)N(C)CC(=O)O)cc1, C12H15NO4

Frequencies (harmonic, cm-1): 18, 25, 50, 70, 73, 93, 113, 121, 162, 197, 228, 255, 281, 302, 326, 342, 387, 422, 428, 441, 493, 519, 540, 592, 600, 647, 692, 715, 730, 794, 814, 830, 846, 865, 877, 900, 942, 964, 975, 989, 1031, 1049, 1082, 1128, 1139, 1156, 1181, 1183, 1198, 1213, 1224, 1242, 1284, 1293, 1310, 1336, 1339, 1364, 1376, 1449, 1456, 1462, 1474, 1480, 1484, 1500, 1507, 1514, 1517, 1548, 1555, 1628, 1664, 1668, 1832, 3022, 3040, 3064, 3074, 3091, 3109, 3117, 3154, 3161, 3165, 3179, 3183, 3209, 3221, 3414
Zero-point energy: 164.0 kcal/mol
Entropy at 298.15 K (vibrations below 60 cm^-1 counted as 60): 548.0 J/(mol K)
Rotational constants (GHz): 0.857, 0.234, 0.218

CSCOC(=O)[C@H](N)S(C)(=O)=O, C5H11NO4S2

Frequencies (harmonic, cm-1): 43, 60, 70, 101, 114, 153, 177, 187, 204, 227, 260, 284, 303, 344, 362, 367, 400, 447, 500, 545, 636, 715, 720, 737, 775, 820, 868, 881, 944, 968, 976, 991, 994, 1045, 1124, 1170, 1201, 1256, 1282, 1299, 1349, 1356, 1364, 1374, 1422, 1458, 1463, 1466, 1478, 1498, 1643, 1795, 3050, 3057, 3081, 3098, 3146, 3160, 3165, 3171, 3173, 3514, 3612
Zero-point energy: 110.7 kcal/mol
Entropy at 298.15 K (vibrations below 60 cm^-1 counted as 60): 495.0 J/(mol K)
Rotational constants (GHz): 1.163, 0.537, 0.441

C=CCSCc1cccs1, C8H10S2

Frequencies (harmonic, cm-1): 35, 49, 92, 103, 139, 217, 287, 319, 340, 410, 486, 569, 606, 608, 658, 711, 743, 763, 780, 836, 852, 870, 912, 922, 941, 961, 1019, 1059, 1098, 1103, 1155, 1214, 1236, 1254, 1269, 1290, 1322, 1392, 1444, 1460, 1473, 1482, 1576, 1686, 3049, 3052, 3105, 3106, 3142, 3162, 3206, 3222, 3238, 3253
Zero-point energy: 99.0 kcal/mol
Entropy at 298.15 K (vibrations below 60 cm^-1 counted as 60): 429.3 J/(mol K)
Rotational constants (GHz): 1.571, 0.731, 0.583

c1ccc2c(c1)S[C@H]1CC[C@@H]21, C10H10S

Frequencies (harmonic, cm-1): 95, 123, 188, 277, 314, 372, 441, 473, 492, 540, 555, 669, 700, 730, 743, 758, 792, 856, 875, 905, 948, 955, 969, 993, 1018, 1045, 1049, 1083, 1102, 1147, 1171, 1173, 1212, 1224, 1245, 1262, 1264, 1284, 1293, 1312, 1351, 1479, 1482, 1497, 1503, 1616, 1638, 3064, 3071, 3077, 3117, 3123, 3142, 3172, 3185, 3197, 3208
Zero-point energy: 108.0 kcal/mol
Entropy at 298.15 K (vibrations below 60 cm^-1 counted as 60): 379.8 J/(mol K)
Rotational constants (GHz): 1.768, 0.928, 0.670

C[C@H](Cl)O[C@H](Cc1ccc2ncnc(CN)c2c1)[C@@H]1CCNC1, C17H23ClN4O

Frequencies (harmonic, cm-1): 12, 23, 28, 33, 49, 58, 67, 82, 96, 136, 137, 176, 196, 219, 244, 248, 262, 279, 302, 312, 338, 352, 372, 395, 436, 444, 481, 493, 500, 525, 532, 545, 586, 609, 627, 643, 675, 711, 729, 764, 814, 845, 855, 862, 868, 884, 892, 904, 907, 935, 951, 965, 971, 977, 978, 988, 1000, 1016, 1035, 1049, 1057, 1084, 1093, 1110, 1126, 1138, 1151, 1165, 1168, 1185, 1187, 1202, 1224, 1226, 1248, 1266, 1273, 1278, 1293, 1298, 1301, 1302, 1323, 1336, 1338, 1354, 1374, 1388, 1399, 1400, 1406, 1414, 1429, 1435, 1445, 1454, 1480, 1488, 1490, 1492, 1496, 1515, 1516, 1529, 1539, 1609, 1615, 1662, 1671, 2957, 2962, 3019, 3030, 3055, 3060, 3063, 3067, 3075, 3079, 3088, 3100, 3115, 3124, 3140, 3157, 3186, 3187, 3191, 3210, 3497, 3541, 3583
Zero-point energy: 244.3 kcal/mol
Entropy at 298.15 K (vibrations below 60 cm^-1 counted as 60): 649.5 J/(mol K)
Rotational constants (GHz): 0.326, 0.149, 0.118

C[C@H](Cl)O[C@@H](Cc1ccc2ncnc(CN)c2c1)[C@@H]1CCNC1, C17H23ClN4O

Frequencies (harmonic, cm-1): 22, 23, 31, 41, 50, 55, 79, 87, 103, 116, 140, 165, 175, 195, 230, 237, 250, 279, 288, 303, 319, 344, 351, 382, 427, 443, 478, 478, 497, 530, 536, 560, 567, 608, 636, 639, 658, 684, 744, 770, 798, 816, 846, 865, 878, 886, 889, 906, 920, 929, 950, 953, 959, 982, 996, 998, 1013, 1020, 1038, 1042, 1078, 1091, 1118, 1127, 1139, 1147, 1154, 1169, 1174, 1179, 1190, 1196, 1217, 1224, 1247, 1259, 1267, 1294, 1296, 1302, 1304, 1310, 1321, 1332, 1353, 1368, 1378, 1389, 1396, 1402, 1404, 1411, 1416, 1436, 1443, 1448, 1464, 1480, 1486, 1488, 1492, 1499, 1515, 1532, 1539, 1612, 1616, 1671, 1682, 2966, 2973, 3017, 3032, 3043, 3052, 3053, 3057, 3070, 3093, 3096, 3101, 3113, 3120, 3136, 3159, 3169, 3185, 3188, 3209, 3505, 3539, 3578
Zero-point energy: 244.0 kcal/mol
Entropy at 298.15 K (vibrations below 60 cm^-1 counted as 60): 653.4 J/(mol K)
Rotational constants (GHz): 0.444, 0.121, 0.117